## Geometry (calculated, gas phase, Å, at the energy minimum)

35
C14H18O3
C -1.0425 -1.8193 -1.3658
H -1.5054 4.3095 -2.7512
H 1.8101 -1.7013 1.2464
H 1.7389 -3.3680 3.1121
H 0.4070 1.9650 -3.6679
C -1.5001 1.9244 -0.8817
H 0.0001 -3.5595 2.8455
C -1.6152 0.5509 -0.7110
O -0.5609 1.2152 2.5327
H 1.1539 -4.0415 1.5864
H -2.1621 0.1615 0.1373
O 1.1478 -2.6605 -0.7914
H -0.3237 -1.1053 3.3660
O -0.1953 -1.8407 0.8205
C -0.1646 1.5738 -2.8360
H 1.2283 0.5071 0.2510
C -0.6764 3.9436 -2.1442
H -0.7104 4.4668 -1.1902
H -1.9851 -2.1044 -0.9019
C 0.9466 -3.3126 2.3663
C 0.5771 -0.8524 2.8085
H -0.9115 -2.3652 -2.2961
C -0.2722 0.1980 -2.6655
C 0.8848 -1.9214 1.7777
C -0.7758 2.4574 -1.9475
H 2.4151 0.7599 1.5293
H 1.2962 2.0751 1.0646
C 0.3815 0.5274 2.2075
C 0.0954 -2.1877 -0.4466
H 0.2219 -0.4719 -3.3574
C -1.0015 -0.3278 -1.6016
H 1.4125 -0.8001 3.5124
H -1.9657 2.5879 -0.1647
C 1.4027 1.0043 1.2077
H 0.2486 4.2117 -2.6513
SMILES: CC(=O)C[C@@H](C)OC(=O)Cc1ccc(C)cc1

35
C12H20O3
C 0.3015 -4.1485 -1.6858
C -1.0891 0.8765 1.7678
H 0.6623 0.6910 -1.1471
H -0.5416 1.6268 3.7058
H -1.4961 1.8017 -2.2944
H -1.8191 0.1873 2.1908
H 2.3614 -3.5116 0.2964
H -1.7273 0.4230 -0.2176
C 0.7240 1.7471 -0.8827
H 0.9456 3.6281 -1.9832
C -1.5637 1.3155 0.3898
C 0.0890 -1.1159 1.2549
H -1.5669 3.5473 -1.9700
H 0.1139 -3.9748 -2.7405
C 1.4611 -1.7161 1.0814
C 1.3736 -3.0490 0.3693
H -0.0031 2.6389 2.3634
H -2.5403 1.7925 0.5190
H 2.0701 -1.0078 0.5230
H -0.6304 -4.4176 -1.1868
C -0.6351 2.2585 -0.3466
H 1.6084 1.9098 -0.2695
H 0.7363 -3.7442 0.9154
C -0.8159 2.0129 2.7261
O 0.1663 0.1589 1.6468
H -1.7077 2.6296 2.8325
H -0.4772 3.1754 0.2258
O -0.9436 -1.7148 1.0729
H 1.9096 -1.8246 2.0695
O 0.8546 -1.8342 -1.6136
C 0.8404 -2.9023 -1.0416
H 0.8271 2.2465 -3.0905
C 0.5142 2.6380 -2.1256
C -0.9957 2.6362 -1.8013
H 0.9933 -4.9803 -1.5538
SMILES: CC(=O)CCC(=O)O[C@@H](C)CC1CCC1